Bond lengths and angles, calculated (gas phase, atoms numbered as in the SMILES, hydrogens last)

CC(=O)O[C@H]1C=C[C@@H](CF)C=C1

bond     length (Å)
C1-C2    1.499
C2=O3    1.205
C2-O4    1.347
O4-C5    1.456
C5-C6    1.494
C6=C7    1.333
C7-C8    1.497
C8-C9    1.523
C9-F10   1.387
C8-C11   1.497
C11=C12  1.332
C12-C5   1.491

angle       value (degrees)
C1-C2-O3    125.5
C1-C2-O4    110.8
O3-C2-O4    123.7
C2-O4-C5    115.6
O4-C5-C6    109.8
O4-C5-C12   106.2
C6-C5-C12   113.5
C5-C6-C7    123.0
C6-C7-C8    123.8
C7-C8-C9    109.2
C7-C8-C11   112.8
C9-C8-C11   110.5
C8-C9-F10   109.7
C8-C11-C12  123.6

CC(=O)O[C@H]1C=C[C@@H](F)C=C1

bond     length (Å)
C1-C2    1.499
C2=O3    1.204
C2-O4    1.348
O4-C5    1.449
C5-C6    1.495
C6=C7    1.331
C7-C8    1.492
C8-F9    1.400
C8-C10   1.491
C10=C11  1.330
C11-C5   1.492

angle       value (degrees)
C1-C2-O3    125.6
C1-C2-O4    110.8
O3-C2-O4    123.6
C2-O4-C5    115.6
O4-C5-C6    110.0
O4-C5-C11   106.0
C6-C5-C11   113.4
C5-C6-C7    122.7
C6-C7-C8    122.8
C7-C8-F9    108.7
C7-C8-C10   113.5
F9-C8-C10   108.6
C8-C10-C11  122.7
C10-C11-C5  122.9